Electron affinities of radicals (calculated, gas phase, 298.15 K, ±0.02 eV)

radical: anion | electron affinity (eV)
[C]#CCc1ccc(CC=C)cc1: [C-]#CCc1ccc(CC=C)cc1 | 3.110